Computed forces (±0.009 eV/Å), one bond to hydrogen stretched or pressed. Atoms in the order of the SMILES, hydrogens last

molecule,bond,relaxed length (Å),length (Å),"force on H, away from its neighbour (eV/Å)",energy above the relaxed shape (eV)
OB(O)[C@H](O)[C@H](O)CC1CC1,C6–H16,1.095,0.964,6.179,0.356
O=P(O)(O)[C@H]1CCCO1,C5–H12,1.091,1.004,3.651,0.145
CP(C)N(C(=O)O)c1ccc(Cl)cc1,C1–H17,1.087,1.413,-4.602,1.015